Tautomeric equilibria, computed (gas phase, 298.15 K, from a machine-learned potential, ±0.5 kcal/mol):

| tautomer A | tautomer B | ΔH (A to B) (kcal/mol) | ΔG (A to B) (kcal/mol) | B at equilibrium (%) |
| --- | --- | --- | --- | --- |
| C#CCNC(=O)OCC#N | C#CCN=C(O)OCC#N | 19.2 | 19.4 | <1 |
| C#CCNC(=O)OCC(C)(C)C | C#CCN=C(O)OCC(C)(C)C | 19.1 | 19.0 | <1 |
| C#CCNC(=O)OCCN | C#CCN=C(O)OCCN | 18.8 | 19.4 | <1 |
| C#CCNC(=O)OCCl | C#CCN=C(O)OCCl | 20.5 | 20.9 | <1 |
| C#CCNC(=O)OCN(C)C | C#CCN=C(O)OCN(C)C | 19.2 | 19.6 | <1 |
| C#CCNC(=O)OCO | C#CCN=C(O)OCO | 18.0 | 18.2 | <1 |
| C#CCNC(=O)OCOC(C)=O | C#CCN=C(O)OCOC(C)=O | 19.3 | 19.6 | <1 |
| C#CCNC(=O)OCOC(C)=O | C#CCN=C(O)OCOC(=C)O | 42.0 | 43.6 | <1 |
| C#CCNC(=O)OCOC(C)=O | C#CCNC(=O)OCOC(=C)O | 25.4 | 27.2 | <1 |
| C#CCNC(=O)OCS | C#CCN=C(O)OCS | 18.7 | 18.8 | <1 |